## Isomers, calculated (gas phase, 298.15 K, ±1.1 kJ/mol)

### C9H12N2O2S

isomer: relative enthalpy (kJ/mol)
C[S@@](=O)/C(Cc1ccc(N)cc1)=N/O: 1.7
C[S@@](=O)/C(Cc1ccc(N)cc1)=N\O: 0.0

### C4H9BS

C=C(C)CBS: 0.0
C=CCCBS: 14.8
SBCC1CC1: 43.9
C=CBCSC: 107.6